Distorted molecules: calculated positions (bohr) and forces (hartree/bohr, ±0.00018); atoms in the order of the SMILES, hydrogens last

CP(C)[C@H]1C[C@H]1/C=C\CCO

Energy above the relaxed shape: 0.0134 hartree

28
positions, forces
C 6.303 1.046 3.494 -0.0168 -0.0268 0.0024
P 3.833 1.674 1.130 0.0070 0.0035 -0.0058
C 4.676 -0.766 -1.222 -0.0267 -0.0251 0.0305
C 1.208 0.148 2.672 -0.0211 0.0306 -0.0160
C -0.597 1.716 4.194 -0.0042 0.0054 -0.0220
C -1.535 0.531 1.672 0.0199 0.0126 0.0292
C -2.069 2.170 -0.485 0.0171 0.0032 0.0030
C -3.661 1.739 -2.363 -0.0281 -0.0259 0.0127
C -5.425 -0.527 -2.471 0.0061 0.0153 -0.0224
C -4.287 -2.547 -4.118 0.0198 -0.0038 -0.0372
O -1.954 -3.481 -3.118 -0.0032 0.0075 0.0015
H 8.112 1.495 2.739 0.0145 0.0106 -0.0036
H 6.384 -0.991 3.990 -0.0031 0.0090 -0.0025
H 5.869 2.071 5.203 0.0035 0.0065 0.0039
H 4.608 -2.721 -0.324 0.0058 0.0233 -0.0113
H 6.480 -0.344 -1.958 0.0209 0.0013 -0.0102
H 3.275 -0.762 -2.709 -0.0013 0.0017 -0.0066
H 1.543 -1.672 3.309 0.0061 -0.0347 0.0133
H -0.313 3.764 4.136 -0.0009 -0.0083 0.0013
H -1.342 0.982 5.933 -0.0014 -0.0023 0.0025
H -2.710 -1.079 1.930 -0.0052 -0.0104 -0.0005
H -0.916 3.827 -0.626 0.0053 0.0088 0.0017
H -3.897 3.081 -3.818 0.0020 0.0134 -0.0151
H -5.783 -1.332 -0.667 -0.0027 -0.0043 0.0178
H -7.232 0.045 -3.294 0.0008 0.0000 0.0015
H -5.501 -4.178 -4.351 -0.0033 -0.0032 0.0056
H -3.930 -1.876 -6.155 -0.0062 -0.0018 0.0280
H -0.923 -2.012 -2.749 -0.0045 -0.0063 -0.0016

NC(=O)C[C@H](C=O)CF

Energy above the relaxed shape: 0.0636 hartree

17
positions, forces
N -1.391 4.779 1.293 -0.0050 0.2315 0.0974
C -1.640 2.865 0.116 -0.0364 -0.2137 -0.1231
O -2.905 2.579 -1.887 0.0189 0.0131 0.0278
C -0.365 0.488 1.313 -0.0298 -0.0143 -0.0274
C -0.116 -1.875 -0.574 0.0517 0.0631 0.0447
C 0.632 -4.107 0.825 -0.0280 -0.0578 0.0436
O 0.362 -4.479 3.116 0.0129 0.0138 -0.0361
C 1.752 -1.450 -2.649 0.0288 0.0628 0.0645
F 4.214 -0.939 -1.419 -0.0249 -0.0164 -0.0142
H -0.478 5.056 2.946 0.0016 -0.0133 -0.0055
H -2.387 6.449 0.741 0.0204 -0.0386 0.0049
H 1.375 1.105 2.015 0.0328 0.0005 0.0111
H -1.494 -0.159 2.939 0.0025 0.0040 -0.0068
H -1.855 -2.051 -1.370 -0.0551 -0.0131 -0.0252
H 1.020 -5.794 -0.395 0.0091 0.0083 0.0049
H 1.993 -2.942 -3.846 0.0071 -0.0357 -0.0356
H 1.361 0.381 -3.376 -0.0066 0.0057 -0.0252

CC#C/C(Cc1ccc([N+](=O)[O-])cc1)=N\O

Energy above the relaxed shape: 0.0166 hartree

26
positions, forces
C 3.313 -5.489 -3.943 0.0001 0.0004 -0.0003
C 2.441 -4.620 -1.480 -0.0008 0.0010 0.0022
C 1.685 -3.936 0.563 0.0059 -0.0001 -0.0117
C 0.843 -2.959 2.930 0.0803 0.0693 -0.1032
C 1.471 -0.266 3.595 0.0024 0.0063 -0.0009
C 0.210 1.552 1.802 0.0008 -0.0003 -0.0002
C -2.359 2.086 2.068 0.0000 0.0001 -0.0001
C -3.574 3.702 0.401 -0.0008 0.0004 -0.0001
C -2.178 4.767 -1.545 0.0004 -0.0002 -0.0001
N -3.445 6.477 -3.322 -0.0001 0.0004 0.0000
O -5.685 6.919 -2.972 0.0003 -0.0001 -0.0002
O -2.183 7.359 -5.046 -0.0003 -0.0002 0.0003
C 0.372 4.273 -1.870 0.0000 -0.0001 0.0002
C 1.555 2.654 -0.176 -0.0003 0.0000 -0.0001
N -0.367 -4.103 4.417 -0.1015 -0.1006 0.1211
O -0.975 -6.649 3.717 0.0115 0.0156 -0.0105
H 2.656 -4.219 -5.423 0.0000 -0.0003 0.0003
H 5.368 -5.540 -4.005 -0.0001 -0.0001 0.0001
H 2.601 -7.375 -4.337 -0.0001 -0.0003 -0.0001
H 3.514 -0.013 3.521 0.0001 -0.0002 -0.0002
H 0.838 0.066 5.525 0.0002 -0.0006 -0.0008
H -3.412 1.220 3.589 -0.0003 -0.0001 0.0003
H -5.556 4.145 0.582 0.0004 -0.0002 0.0000
H 1.381 5.143 -3.411 0.0000 0.0001 -0.0001
H 3.542 2.237 -0.398 0.0001 0.0000 0.0000
H -1.947 -7.328 5.092 0.0016 0.0098 0.0042